**Tautomers, calculated (isolated molecules, 298.15 K, ±0.4 kcal/mol)**

{"tautomer_a": "CCc1coc(S)c1", "tautomer_b": "CCC1=COC(=S)C1", "delta_h_a_to_b_kcal_per_mol": 3.7, "delta_g_a_to_b_kcal_per_mol": 4.4}